Computed geometry and vibrations (isolated molecules, Å, at the energy minimum)

CC(C)[C@@H]1CS[C@@H]2CC[C@@H](/C=N/c3ccccc3O)C[C@]21CCl, C19H26ClNOS:

Harmonic vibrations (cm^-1): 18, 29, 36, 69, 80, 91, 100, 124, 135, 142, 162, 184, 211, 225, 239, 253, 257, 272, 281, 309, 316, 333, 358, 363, 410, 419, 442, 459, 468, 490, 494, 511, 538, 565, 571, 574, 599, 606, 679, 737, 750, 759, 769, 778, 790, 822, 829, 862, 865, 878, 882, 898, 928, 936, 947, 954, 961, 972, 981, 986, 986, 1000, 1027, 1046, 1052, 1087, 1111, 1119, 1123, 1129, 1150, 1152, 1168, 1170, 1189, 1192, 1198, 1209, 1239, 1253, 1259, 1263, 1276, 1290, 1300, 1305, 1310, 1321, 1322, 1335, 1348, 1349, 1364, 1370, 1384, 1385, 1400, 1405, 1406, 1413, 1424, 1478, 1483, 1492, 1497, 1502, 1507, 1509, 1511, 1512, 1528, 1529, 1639, 1661, 1701, 2994, 2997, 3012, 3023, 3027, 3028, 3030, 3038, 3048, 3049, 3051, 3074, 3092, 3098, 3105, 3117, 3120, 3127, 3142, 3163, 3173, 3180, 3192, 3205, 3214, 3701
Zero-point energy: 11.411 eV
Entropy at 298.15 K (vibrations below 60 cm^-1 counted as 60): 645.4 J/(mol K)
Rotational constants (GHz): 0.389, 0.114, 0.101

49
CC(C)[C@@H]1CS[C@@H]2CC[C@@H](/C=N/c3ccccc3O)C[C@]21CCl C19H26ClNOS
H 2.759 4.605 -1.227
O 2.722 -2.147 2.304
C 2.138 2.351 0.023
C 0.623 -5.712 2.247
H 0.307 0.503 0.724
C 2.569 -4.437 2.901
C -0.904 1.518 -0.776
H -3.541 -0.183 -2.352
H 0.282 -0.273 -0.841
H 2.456 3.439 -2.513
H 2.970 2.963 0.373
H -1.897 3.369 -0.193
C -2.400 -1.082 -0.753
H 2.286 -6.510 3.344
C -1.725 2.373 0.200
H 3.538 -4.363 3.374
C 1.861 -5.632 2.879
H 2.203 -1.524 1.777
C -1.818 1.020 -1.916
C 1.167 3.211 -0.784
C -2.970 0.136 -1.479
H 0.644 3.882 -0.096
C 0.117 2.390 -1.552
H 2.551 1.551 -0.594
H -0.192 3.534 -3.391
H 1.363 4.805 -2.278
C 0.769 -3.370 1.685
S -2.299 2.492 -2.852
C 2.030 -3.310 2.295
C -0.718 3.315 -2.467
C 0.081 -4.581 1.649
H -1.180 0.415 -2.567
C -0.909 -1.901 1.037
H -2.036 -0.146 1.139
H -3.208 -1.700 -0.356
H 0.091 -6.651 2.207
H 0.668 1.696 -2.199
H -2.689 1.927 0.416
H -1.654 -2.581 1.465
H -3.663 0.682 -0.836
C 1.975 4.068 -1.761
H -0.863 -4.642 1.125
Cl -0.951 2.601 1.803
H -1.846 -1.697 -1.468
N 0.335 -2.165 1.093
C -1.445 -0.669 0.377
C -0.336 0.259 -0.114
H -0.932 4.262 -1.968
H 1.670 1.909 0.897

CC(C)[C@@H]1CS[C@@H]2CC[C@@H](/C=N\c3ccccc3O)C[C@]21CCl, C19H26ClNOS:

Harmonic vibrations (cm^-1): 16, 37, 53, 67, 74, 86, 97, 113, 138, 150, 174, 187, 227, 237, 239, 252, 260, 267, 301, 313, 332, 335, 345, 378, 403, 430, 442, 460, 471, 488, 494, 506, 520, 538, 558, 569, 596, 625, 663, 732, 750, 759, 768, 777, 789, 799, 827, 852, 863, 870, 886, 898, 927, 930, 938, 947, 956, 975, 978, 984, 987, 1002, 1027, 1048, 1065, 1089, 1113, 1115, 1119, 1123, 1138, 1156, 1167, 1172, 1189, 1191, 1196, 1203, 1240, 1244, 1253, 1259, 1278, 1281, 1300, 1306, 1308, 1319, 1322, 1336, 1347, 1352, 1360, 1370, 1382, 1385, 1398, 1405, 1408, 1424, 1427, 1477, 1483, 1491, 1495, 1502, 1503, 1509, 1511, 1513, 1526, 1531, 1636, 1662, 1698, 2990, 3007, 3014, 3019, 3026, 3029, 3039, 3050, 3051, 3065, 3076, 3083, 3093, 3096, 3104, 3115, 3120, 3127, 3134, 3158, 3170, 3179, 3190, 3203, 3212, 3754
Zero-point energy: 11.413 eV
Entropy at 298.15 K (vibrations below 60 cm^-1 counted as 60): 642.1 J/(mol K)
Rotational constants (GHz): 0.354, 0.175, 0.149

49
CC(C)[C@@H]1CS[C@@H]2CC[C@@H](/C=N\c3ccccc3O)C[C@]21CCl C19H26ClNOS
H -2.468 3.390 3.386
C 0.580 -1.062 1.408
H 2.141 -1.701 -1.586
C -0.190 -2.326 -0.662
C 0.444 -3.634 -0.137
H -1.856 -2.283 0.696
C 0.364 3.560 1.538
C 1.395 2.440 -1.182
C -2.429 -1.131 -1.017
H 1.460 -0.604 1.846
H -3.414 -3.583 -0.766
N 0.581 3.385 -0.921
C 3.032 0.628 -0.669
H 1.430 3.722 1.630
H 4.199 -1.165 -0.380
C -2.335 -3.607 -0.916
H -3.507 -1.284 -0.957
H -2.210 -0.190 -0.522
C -1.827 3.383 2.517
Cl -0.791 -0.050 1.958
C -2.382 3.191 1.257
O -2.112 2.994 -1.093
H 0.446 -2.036 1.865
C -1.704 -2.318 -0.387
H -2.169 -1.037 -2.074
C -0.179 3.346 0.276
H 1.506 1.386 0.661
H -2.151 -3.708 -1.988
H 1.938 2.527 -2.124
C 1.630 1.174 -0.402
H -0.435 0.622 -0.595
C 0.698 -1.177 -0.119
C 0.530 0.176 -0.816
S 2.232 -3.369 0.106
H -1.952 -4.498 -0.422
H -0.028 3.740 3.637
C 2.115 -1.664 -0.492
H 3.292 -0.691 1.038
C 3.244 -0.753 -0.050
C -0.457 3.578 2.659
H 0.576 0.014 -1.899
H 3.178 0.554 -1.751
H 0.002 -3.921 0.818
H -1.424 3.181 -1.743
H -0.063 -2.311 -1.752
H 0.294 -4.452 -0.836
H 3.783 1.329 -0.296
H -3.445 3.051 1.123
C -1.561 3.185 0.139

CC(C)[C@@H]1CS[C@@H]2CC[C@H](/C=N/c3ccccc3O)C[C@@]21CCl, C19H26ClNOS:

Harmonic vibrations (cm^-1): 17, 28, 34, 54, 63, 84, 87, 112, 132, 153, 161, 191, 202, 217, 242, 262, 269, 278, 282, 293, 302, 324, 340, 378, 408, 428, 441, 456, 476, 493, 521, 529, 556, 567, 571, 586, 615, 626, 663, 738, 746, 752, 761, 772, 796, 810, 830, 850, 866, 878, 882, 890, 923, 936, 940, 950, 967, 972, 980, 988, 992, 1019, 1033, 1042, 1053, 1078, 1096, 1116, 1123, 1127, 1138, 1159, 1169, 1173, 1196, 1210, 1211, 1216, 1240, 1250, 1258, 1263, 1275, 1288, 1310, 1315, 1319, 1322, 1329, 1334, 1349, 1366, 1376, 1385, 1388, 1393, 1402, 1404, 1410, 1416, 1427, 1479, 1483, 1494, 1496, 1499, 1502, 1509, 1509, 1516, 1519, 1528, 1640, 1661, 1700, 2993, 3017, 3024, 3028, 3033, 3037, 3038, 3041, 3047, 3070, 3073, 3075, 3085, 3089, 3100, 3101, 3108, 3115, 3125, 3128, 3146, 3181, 3191, 3205, 3213, 3690
Zero-point energy: 11.414 eV
Entropy at 298.15 K (vibrations below 60 cm^-1 counted as 60): 649.9 J/(mol K)
Rotational constants (GHz): 0.376, 0.115, 0.104

49
CC(C)[C@@H]1CS[C@@H]2CC[C@H](/C=N/c3ccccc3O)C[C@@]21CCl C19H26ClNOS
H 2.196 1.166 1.197
C 2.836 0.532 -1.230
C -0.142 -4.290 -0.185
H 3.910 2.502 -2.710
H 0.694 -2.768 -0.859
N -0.886 -2.094 0.295
H -2.463 0.498 -0.454
C -2.084 0.876 1.614
C -2.004 2.388 1.459
C -1.722 0.188 0.294
S 0.646 2.686 2.233
H 1.550 1.803 -2.363
H 3.307 0.161 -2.139
C 1.377 2.487 -0.341
H -3.087 0.586 1.933
H -2.779 -5.908 2.126
C 2.212 1.902 -1.498
C -0.320 0.594 -0.142
C -1.864 -1.294 0.443
C -0.120 2.112 -0.285
C -2.054 -5.454 1.466
C 1.946 2.215 1.051
H 2.836 2.811 1.244
C -1.060 -3.481 0.497
C -0.646 2.862 0.951
H -1.945 2.403 -1.428
O 0.799 -3.724 -0.976
H 0.520 -6.275 -0.604
H -2.225 2.879 2.408
H 1.385 3.573 -0.469
H -2.771 2.723 0.754
H -2.674 -3.451 1.913
H -0.715 3.922 0.704
H -1.383 0.546 2.384
H 3.613 0.602 -0.468
Cl -0.663 4.274 -1.966
H 3.985 3.061 -1.042
C -2.002 -4.073 1.338
C 3.312 2.888 -1.885
C -0.195 -5.673 -0.063
H 0.376 0.205 0.601
H -0.539 1.982 -2.406
H 2.112 -0.211 -0.901
H -2.864 -1.656 0.702
H -0.071 0.104 -1.085
C -0.875 2.548 -1.541
H 2.892 3.847 -2.185
C -1.155 -6.249 0.758
H -1.192 -7.325 0.860